## Electron affinities of radicals, calculated (isolated molecules, 298.15 K, machine-learned potential, ±1.9 kJ/mol)

| radical | anion | electron affinity (kJ/mol) |
| --- | --- | --- |
| CC(=O)[CH]C=C(C)O | CC(=O)[CH-]C=C(C)O | 168.2 |
| CC(=O)CC=C(C)[O] | CC(=O)CC=C(C)[O-] | 211.5 |
| [CH2]C(=O)CC=C(C)O | [CH2-]C(=O)CC=C(C)O | 244.0 |
| CC(=O)C=C(O)[CH]S(C)=O | CC(=O)C=C(O)[CH-]S(C)=O | 271.3 |
| CC(=O)C=C([O])CS(C)=O | CC(=O)C=C([O-])CS(C)=O | 325.1 |